# Effects of one substituent (calculated, gas phase, 298.15 K, from a machine-learned potential, ±0.03 eV)

## Bond dissociation enthalpy

{"substituent": "hydroxy", "molecule": "CSSCO", "product": "CSS[CH]O + [H]", "bond_dissociation_enthalpy_ev": 3.932}
{"substituent": "methylthio", "molecule": "CSCSSC", "product": "CS[CH]SSC + [H]", "bond_dissociation_enthalpy_ev": 3.900}
{"substituent": "2-hydroxyethyl", "molecule": "CSSCCCO", "product": "CSS[CH]CCO + [H]", "bond_dissociation_enthalpy_ev": 4.080}
{"substituent": "dihydroxyboryl", "molecule": "CSSCB(O)O", "product": "CSS[CH]B(O)O + [H]", "bond_dissociation_enthalpy_ev": 3.877}
{"substituent": "cyclobutyl", "molecule": "CSSCC1CCC1", "product": "CSS[CH]C1CCC1 + [H]", "bond_dissociation_enthalpy_ev": 4.068}
{"substituent": "propargyl", "molecule": "C#CCCSSC", "product": "C#CC[CH]SSC + [H]", "bond_dissociation_enthalpy_ev": 4.134}
{"substituent": "4-cyanophenyl", "molecule": "CSSCc1ccc(C#N)cc1", "product": "CSS[CH]c1ccc(C#N)cc1 + [H]", "bond_dissociation_enthalpy_ev": 3.703}
{"substituent": "isopropyl", "molecule": "CSSCC(C)C", "product": "CSS[CH]C(C)C + [H]", "bond_dissociation_enthalpy_ev": 4.099}
{"substituent": "methylsulfonyl", "molecule": "CSSCS(C)(=O)=O", "product": "CSS[CH]S(C)(=O)=O + [H]", "bond_dissociation_enthalpy_ev": 4.075}
{"substituent": "2-thienyl", "molecule": "CSSCc1cccs1", "product": "CSS[CH]c1cccs1 + [H]", "bond_dissociation_enthalpy_ev": 3.700}
{"substituent": "chloromethyl", "molecule": "CSSCCCl", "product": "CSS[CH]CCl + [H]", "bond_dissociation_enthalpy_ev": 4.029}
{"substituent": "benzyl", "molecule": "CSSCCc1ccccc1", "product": "CSS[CH]Cc1ccccc1 + [H]", "bond_dissociation_enthalpy_ev": 4.072}

## Hydrolysis of the sulfonate or sulfate with O

{"substituent": "2-oxopropyl", "molecule": "CC(=O)CCCOS(C)(=O)=O", "product": "CC(=O)CCCO + CS(=O)(=O)O", "reaction_enthalpy_ev": 0.238}
{"substituent": "difluoromethyl", "molecule": "CS(=O)(=O)OCCC(F)F", "product": "CS(=O)(=O)O + OCCC(F)F", "reaction_enthalpy_ev": 0.175}
{"substituent": "propynyl", "molecule": "CC#CCCOS(C)(=O)=O", "product": "CC#CCCO + CS(=O)(=O)O", "reaction_enthalpy_ev": 0.133}
{"substituent": "vinyl", "molecule": "C=CCCOS(C)(=O)=O", "product": "C=CCCO + CS(=O)(=O)O", "reaction_enthalpy_ev": 0.150}
{"substituent": "acetamido", "molecule": "CC(=O)NCCOS(C)(=O)=O", "product": "CC(=O)NCCO + CS(=O)(=O)O", "reaction_enthalpy_ev": 0.239}
{"substituent": "4-chlorophenyl", "molecule": "CS(=O)(=O)OCCc1ccc(Cl)cc1", "product": "CS(=O)(=O)O + OCCc1ccc(Cl)cc1", "reaction_enthalpy_ev": 0.209}
{"substituent": "allyl", "molecule": "C=CCCCOS(C)(=O)=O", "product": "C=CCCCO + CS(=O)(=O)O", "reaction_enthalpy_ev": 0.223}
{"substituent": "carboxy", "molecule": "CS(=O)(=O)OCCC(=O)O", "product": "CS(=O)(=O)O + O=C(O)CCO", "reaction_enthalpy_ev": 0.139}
{"substituent": "dihydroxyboryl", "molecule": "CS(=O)(=O)OCCB(O)O", "product": "CS(=O)(=O)O + OCCB(O)O", "reaction_enthalpy_ev": 0.101}
{"substituent": "methoxymethyl", "molecule": "COCCCOS(C)(=O)=O", "product": "COCCCO + CS(=O)(=O)O", "reaction_enthalpy_ev": 0.193}
{"substituent": "2-furyl", "molecule": "CS(=O)(=O)OCCc1ccco1", "product": "CS(=O)(=O)O + OCCc1ccco1", "reaction_enthalpy_ev": 0.202}
{"substituent": "cyclobutyl", "molecule": "CS(=O)(=O)OCCC1CCC1", "product": "CS(=O)(=O)O + OCCC1CCC1", "reaction_enthalpy_ev": 0.235}

## Oxidation of the sulfur atom with hydrogen peroxide with OO

{"substituent": "trifluoromethoxy", "molecule": "CS(=O)CSC(=O)COC(F)(F)F", "product": "CS(=O)CS(=O)C(=O)COC(F)(F)F + O", "reaction_enthalpy_ev": -1.789}
{"substituent": "amino", "molecule": "CS(=O)CSC(=O)CN", "product": "CS(=O)CS(=O)C(=O)CN + O", "reaction_enthalpy_ev": -1.830}
{"substituent": "phenyl", "molecule": "CS(=O)CSC(=O)Cc1ccccc1", "product": "CS(=O)CS(=O)C(=O)Cc1ccccc1 + O", "reaction_enthalpy_ev": -1.905}
{"substituent": "tert-butyl", "molecule": "CS(=O)CSC(=O)CC(C)(C)C", "product": "CS(=O)CS(=O)C(=O)CC(C)(C)C + O", "reaction_enthalpy_ev": -1.842}
{"substituent": "cyclobutyl", "molecule": "CS(=O)CSC(=O)CC1CCC1", "product": "CS(=O)CS(=O)C(=O)CC1CCC1 + O", "reaction_enthalpy_ev": -1.712}
{"substituent": "methoxycarbonyl", "molecule": "COC(=O)CC(=O)SCS(C)=O", "product": "COC(=O)CC(=O)S(=O)CS(C)=O + O", "reaction_enthalpy_ev": -1.808}
{"substituent": "H", "molecule": "CC(=O)SCS(C)=O", "product": "CC(=O)S(=O)CS(C)=O + O", "reaction_enthalpy_ev": -1.763}
{"substituent": "trimethylsilyl", "molecule": "CS(=O)CSC(=O)C[Si](C)(C)C", "product": "CS(=O)CS(=O)C(=O)C[Si](C)(C)C + O", "reaction_enthalpy_ev": -1.788}
{"substituent": "4-aminophenyl", "molecule": "CS(=O)CSC(=O)Cc1ccc(N)cc1", "product": "CS(=O)CS(=O)C(=O)Cc1ccc(N)cc1 + O", "reaction_enthalpy_ev": -1.898}
{"substituent": "aminomethyl", "molecule": "CS(=O)CSC(=O)CCN", "product": "CS(=O)CS(=O)C(=O)CCN + O", "reaction_enthalpy_ev": -1.741}
{"substituent": "benzyl", "molecule": "CS(=O)CSC(=O)CCc1ccccc1", "product": "CS(=O)CS(=O)C(=O)CCc1ccccc1 + O", "reaction_enthalpy_ev": -1.716}